Distorted molecules, computed positions (Å) and forces (kJ/mol/Å, ±0.9). Atoms in the order of the SMILES, hydrogens last

## COC(CNC(C)=O)(OC)[S@](C)=O

Energy above the relaxed shape: 569.1 kJ/mol

atom x y z Fx Fy Fz
C1 1.042 -1.135 -2.946 -432.8 -421.6 -244.1
O2 1.096 -0.071 -2.194 88.2 202.7 366.8
C3 0.585 -0.217 -0.734 -293.3 -19.0 -524.8
C4 0.761 1.146 -0.340 -46.8 352.2 479.6
N5 0.333 1.249 1.223 -14.4 12.1 -304.6
C6 -0.814 1.750 1.768 -215.2 195.3 -634.3
C7 -0.914 1.743 3.225 -123.6 -57.1 20.0
O8 -1.757 2.257 0.896 413.2 -232.7 442.5
O9 -0.725 -0.662 -0.879 99.6 -197.2 121.3
C10 -1.688 0.045 -1.667 131.8 229.1 758.2
S11 1.633 -1.367 0.136 -776.6 -909.4 -906.2
C12 0.419 -2.070 1.138 -73.4 -433.1 -72.1
O13 2.475 -0.646 0.830 954.4 831.7 841.4
H14 1.601 -1.005 -3.819 64.0 62.8 -144.6
H15 -0.279 -1.358 -3.394 353.2 37.5 107.1
H16 1.378 -2.141 -2.598 -36.8 79.4 63.0
H17 0.202 1.990 -0.698 -65.0 -42.5 -121.5
H18 1.805 1.471 -0.327 -14.8 -39.4 -4.2
H19 1.122 0.814 1.605 64.8 -33.2 218.7
H20 -1.765 1.045 3.391 72.5 -0.5 35.4
H21 0.049 1.381 3.652 -100.7 65.3 21.8
H22 -1.380 2.699 3.521 95.0 -23.9 25.4
H23 -1.260 0.441 -2.419 247.3 213.5 -569.7
H24 -2.505 -0.504 -1.744 -311.9 -267.5 -82.7
H25 -1.916 0.887 -0.961 -49.1 -22.4 -87.4
H26 0.886 -2.860 1.778 -1.1 106.4 -16.0
H27 -0.100 -1.349 1.624 -144.5 192.4 190.2
H28 -0.347 -2.704 0.569 116.1 118.9 20.5

Bond to hydrogen, length, relaxed length, force on H away from its neighbour:
C1–H14 1.045 1.085 162.9
C1–H15 1.413 1.088 -370.2
C1–H16 1.116 1.090 -63.0
C4–H17 1.074 1.088 40.9
C4–H18 1.093 1.086 -25.9
N5–H19 0.979 1.006 152.4
C7–H20 1.113 1.089 -49.8
C7–H21 1.114 1.088 -99.9
C7–H22 1.104 1.087 -54.0
C10–H23 0.952 1.090 650.3
C10–H24 0.987 1.085 413.3
C10–H25 1.122 1.089 -61.8
C12–H26 1.119 1.088 -84.7
C12–H27 1.013 1.085 302.3
C12–H28 1.146 1.086 -153.6

## O=CNC(=O)NBr

Energy above the relaxed shape: 11.5 kJ/mol

atom x y z Fx Fy Fz
O1 -1.929 0.253 -0.314 16.9 31.2 -19.7
C2 -1.167 -0.422 -0.976 -106.3 -100.4 -3.3
N3 0.138 -0.649 -0.693 10.3 6.8 -61.1
C4 0.938 -0.018 0.265 239.1 -98.6 53.0
O5 2.137 -0.331 0.358 -206.5 70.9 -25.2
N6 0.272 0.837 1.053 121.9 0.9 18.2
Br7 1.144 1.675 2.415 0.1 5.6 5.5
H8 -1.549 -1.056 -1.820 42.4 55.2 34.6
H9 0.645 -1.264 -1.308 12.1 3.0 5.8
H10 -0.696 0.971 0.926 -130.1 25.5 -7.6

Bond to hydrogen, length, relaxed length, force on H away from its neighbour:
C2–H8 1.123 1.097 -71.6
N3–H9 1.007 1.007 0.7
N6–H10 0.985 1.014 132.2

## C=CC[C@H](C=C)C[C@H](C=C)S(C)(=O)=O

Energy above the relaxed shape: 665.7 kJ/mol

atom x y z Fx Fy Fz
C1 -1.330 3.078 -0.908 -306.2 -49.8 -152.7
C2 -0.078 3.283 -1.257 162.4 143.0 -67.6
C3 1.130 2.554 -0.674 -84.0 12.5 7.1
C4 0.698 1.214 0.177 1108.2 -38.7 -722.5
C5 2.103 0.696 0.869 -46.7 231.0 -399.4
C6 2.224 0.587 2.151 -402.1 -29.2 377.3
C7 0.412 0.184 -0.886 -753.0 18.0 757.8
C8 -0.149 -1.248 -0.045 320.8 243.9 -301.7
C9 -0.371 -2.121 -1.212 885.1 -547.0 869.1
C10 0.339 -3.351 -0.983 -363.7 62.7 -712.0
S11 -1.592 -0.916 0.769 -142.5 307.7 447.4
C12 -2.071 -2.510 1.337 109.9 113.2 634.4
O13 -2.607 -0.463 -0.214 171.9 -51.9 167.6
O14 -1.275 -0.083 2.098 -121.4 -270.0 -483.6
H15 -2.131 3.602 -1.565 123.4 -70.4 154.4
H16 -1.725 2.205 -0.316 64.8 118.4 -37.1
H17 0.153 4.146 -2.020 -38.1 -171.5 146.7
H18 1.665 3.273 -0.033 -7.7 -34.4 -3.5
H19 1.794 2.414 -1.585 -42.9 -66.2 127.7
H20 -0.003 1.311 0.776 -599.4 127.3 555.9
H21 3.068 0.741 0.157 -227.1 -49.0 144.0
H22 1.190 0.692 2.876 290.6 -27.3 -210.7
H23 3.054 0.212 2.659 134.4 -15.0 58.1
H24 1.098 -0.068 -1.468 584.5 -211.2 -458.6
H25 -0.502 0.430 -1.369 -52.2 37.8 -94.1
H26 0.700 -1.657 0.581 -134.3 69.9 -30.5
H27 -1.027 -2.198 -1.848 -652.7 45.2 -631.2
H28 1.086 -3.635 -0.369 199.9 -8.2 247.1
H29 0.307 -4.170 -1.928 -22.0 207.5 248.0
H30 -2.306 -3.118 0.588 -110.4 -232.6 -300.8
H31 -1.267 -3.057 2.073 -149.5 162.4 -200.0
H32 -2.935 -2.303 2.070 99.9 -28.1 -137.1

Bond to hydrogen, length, relaxed length, force on H away from its neighbour:
C1–H15 1.161 1.080 -204.3
C1–H16 1.126 1.082 -134.0
C2–H17 1.175 1.084 -228.7
C3–H18 1.102 1.094 -28.2
C3–H19 1.136 1.096 -119.3
C4–H20 0.927 1.089 825.7
C5–H21 1.200 1.088 -269.9
C6–H22 1.267 1.081 -359.9
C6–H23 1.043 1.082 140.7
C7–H24 0.934 1.094 771.8
C7–H25 1.063 1.090 96.4
C8–H26 1.131 1.092 -142.9
C9–H27 0.917 1.084 901.0
C10–H28 1.008 1.081 301.0
C10–H29 1.251 1.081 -322.6
C12–H30 0.993 1.085 395.5
C12–H31 1.220 1.088 -292.1
C12–H32 1.152 1.088 -167.2

## N[C@](O)(CCO)c1ccccc1

Energy above the relaxed shape: 170.4 kJ/mol

atom x y z Fx Fy Fz
N1 -1.812 0.712 0.043 -391.5 725.3 377.5
C2 -0.766 0.434 0.910 219.8 -205.3 -19.2
O3 -1.051 -0.063 2.218 -46.3 30.1 -28.2
C4 0.160 1.627 1.153 -26.3 10.1 -11.9
C5 0.663 2.310 -0.109 1.1 0.8 2.2
O6 -0.359 2.955 -0.845 -10.7 -3.5 5.6
C7 -0.085 -0.641 0.080 126.2 -65.6 43.0
C8 0.813 -1.511 0.701 6.5 -9.8 -15.6
C9 1.483 -2.480 -0.036 0.5 -4.8 5.1
C10 1.265 -2.593 -1.404 2.0 -1.4 -2.8
C11 0.378 -1.726 -2.031 0.2 -5.2 4.0
C12 -0.292 -0.753 -1.295 16.3 -13.2 -20.8
H13 -2.470 1.510 0.858 197.8 -203.1 -306.1
H14 -2.572 0.116 0.009 -117.4 -243.7 -19.6
H15 -1.494 -0.911 2.123 0.8 -3.1 0.6
H16 -0.378 2.348 1.773 -2.4 1.5 -0.3
H17 1.011 1.265 1.731 -4.8 -4.2 -1.0
H18 1.378 3.082 0.171 0.2 0.1 -0.2
H19 1.193 1.584 -0.734 -0.7 -1.0 -1.4
H20 -1.103 2.338 -0.864 12.5 5.9 -9.3
H21 0.985 -1.422 1.764 1.0 0.8 1.8
H22 2.177 -3.145 0.460 1.0 -1.9 -0.6
H23 1.785 -3.346 -1.978 -0.1 0.7 1.0
H24 0.207 -1.803 -3.096 0.2 0.8 1.1
H25 -0.965 -0.071 -1.795 14.2 -10.5 -5.0

Bond to hydrogen, length, relaxed length, force on H away from its neighbour:
N1–H13 1.317 1.012 -411.4
N1–H14 0.966 1.013 243.3
O3–H15 0.961 0.961 2.3
C4–H16 1.093 1.093 2.0
C4–H17 1.091 1.091 -2.9
C5–H18 1.089 1.089 0.2
C5–H19 1.095 1.095 1.1
O6–H20 0.967 0.967 -13.2
C8–H21 1.080 1.080 2.0
C9–H22 1.082 1.082 1.5
C10–H23 1.080 1.080 -1.1
C11–H24 1.081 1.081 -1.2
C12–H25 1.081 1.081 -13.2

## Nc1ccc(/C=C\c2ccncc2)cc1

Energy above the relaxed shape: 66.0 kJ/mol

atom x y z Fx Fy Fz
N1 -3.893 -0.401 -2.125 0.2 -0.4 -4.8
C2 -2.933 -0.371 -1.116 2.6 0.0 3.7
C3 -3.250 0.108 0.157 -1.1 -0.2 -1.3
C4 -2.308 0.072 1.174 1.3 0.1 0.4
C5 -1.017 -0.418 0.956 -1.9 1.0 -0.7
C6 -0.053 -0.440 2.064 -1.6 0.1 2.6
C7 1.274 -0.228 2.021 -20.4 11.6 -4.0
C8 2.088 0.199 0.873 168.7 -140.7 82.4
C9 1.656 1.152 -0.053 44.5 -21.8 0.7
C10 2.503 1.529 -1.083 -7.8 3.8 1.0
N11 3.735 1.037 -1.262 -14.4 -27.6 44.9
C12 4.148 0.138 -0.367 -6.8 -136.3 181.6
C13 3.428 -0.386 0.788 -399.7 730.0 -700.3
C14 -0.717 -0.916 -0.316 -0.6 0.3 2.3
C15 -1.655 -0.894 -1.334 -2.0 1.3 0.9
H16 -3.517 -0.403 -3.059 -1.0 -0.4 1.7
H17 -4.627 0.279 -2.025 -0.7 0.8 0.3
H18 -4.241 0.498 0.350 1.3 -0.7 -0.5
H19 -2.574 0.444 2.155 -0.4 -0.5 -0.2
H20 -0.473 -0.672 3.037 -2.0 -2.0 1.1
H21 1.827 -0.375 2.942 -0.8 0.0 0.2
H22 0.675 1.597 0.033 -0.7 -4.1 5.1
H23 2.181 2.270 -1.804 1.0 -0.6 -0.2
H24 5.148 -0.252 -0.512 8.3 9.7 -18.0
H25 3.781 -1.026 1.398 232.9 -422.3 402.5
H26 0.261 -1.333 -0.507 1.2 -0.6 -0.6
H27 -1.402 -1.297 -2.307 -0.1 -0.5 -1.3

Bond to hydrogen, length, relaxed length, force on H away from its neighbour:
N1–H16 1.007 1.007 -1.9
N1–H17 1.006 1.006 1.1
C3–H18 1.082 1.082 -1.5
C4–H19 1.082 1.082 -0.3
C6–H20 1.085 1.085 2.2
C7–H21 1.084 1.084 -0.2
C9–H22 1.081 1.081 -0.6
C10–H23 1.083 1.083 -0.6
C12–H24 1.083 1.083 6.6
C13–H25 0.952 1.081 628.2
C14–H26 1.080 1.080 1.4
C15–H27 1.083 1.083 1.3

## C[Si](C)(C)/C=C/CC(F)F

Energy above the relaxed shape: 121.6 kJ/mol

atom x y z Fx Fy Fz
C1 -1.750 -1.357 2.084 -26.5 179.5 41.2
Si2 -0.988 -0.992 0.411 114.2 -207.1 23.2
C3 -0.142 -2.634 -0.197 298.6 388.5 59.7
C4 -2.242 -0.553 -0.876 -121.2 185.6 180.1
C5 0.365 0.268 0.641 75.2 140.6 101.7
C6 1.211 0.676 -0.342 -190.6 -146.3 -31.7
C7 2.207 1.738 -0.272 -168.5 162.1 244.6
C8 1.844 2.970 -1.120 386.4 -395.8 -41.7
F9 2.802 3.846 -0.998 181.0 207.5 73.4
F10 1.945 2.577 -2.407 -94.8 -25.2 -100.9
H11 -1.123 -1.710 2.898 52.9 25.0 -15.9
H12 -2.487 -2.105 2.015 -109.1 -95.8 -38.9
H13 -2.295 -0.443 2.452 50.8 -71.8 -20.3
H14 0.316 -2.450 -1.195 3.7 -13.2 69.6
H15 0.601 -3.027 0.527 -8.3 51.9 -47.8
H16 -0.785 -3.368 -0.315 -334.7 -332.9 -61.4
H17 -2.798 0.362 -0.490 78.1 -60.9 -48.8
H18 -1.776 -0.272 -1.794 6.6 -9.2 -79.4
H19 -3.072 -1.241 -0.942 18.4 -63.9 -46.0
H20 0.502 0.762 1.686 -25.0 -74.0 -170.1
H21 1.076 0.187 -1.316 15.1 19.4 18.1
H22 2.171 2.042 0.830 62.6 -5.2 -135.5
H23 3.150 1.383 -0.567 138.5 -12.7 -34.5
H24 0.992 3.426 -0.908 -403.3 153.8 61.4

Bond to hydrogen, length, relaxed length, force on H away from its neighbour:
C1–H11 1.086 1.091 10.5
C1–H12 1.052 1.091 147.1
C1–H13 1.126 1.091 -89.5
C3–H14 1.113 1.091 -63.0
C3–H15 1.109 1.091 -55.1
C3–H16 0.983 1.091 474.9
C4–H17 1.138 1.091 -103.7
C4–H18 1.067 1.092 68.8
C4–H19 1.080 1.091 29.4
C5–H20 1.164 1.089 -187.1
C6–H21 1.098 1.087 -26.5
C7–H22 1.144 1.089 -133.9
C7–H23 1.050 1.092 138.4
C8–H24 0.989 1.090 431.4